# Conformers (calculated, gas phase, atoms numbered as in the SMILES, hydrogens last, ±0.4 kJ/mol)

## OC(c1ccncc1)c1ccncc1

| conformer | shape | relative energy (kJ/mol) |
| --- | --- | --- |
| 1 | H15-O1-C2-C3 52°; O1-C2-C3-C4 56°; O1-C2-C9-C10 172° | 0.00 |
| 2 | H15-O1-C2-C3 -178°; O1-C2-C3-C4 6°; O1-C2-C9-C10 137° | 0.03 |

## O[C@@H](c1ccncc1)c1cnc2[nH]cnc2c1

| conformer | shape | relative energy (kJ/mol) |
| --- | --- | --- |
| 1 | H18-O1-C2-C3 -174°; O1-C2-C3-C4 -6°; O1-C2-C9-C10 121° | 0.00 |
| 2 | H18-O1-C2-C3 -172°; O1-C2-C3-C4 -169°; O1-C2-C9-C10 127° | 0.06 |
| 3 | H18-O1-C2-C3 -173°; O1-C2-C3-C4 4°; O1-C2-C9-C10 -61° | 0.36 |
| 4 | H18-O1-C2-C3 -174°; O1-C2-C3-C4 179°; O1-C2-C9-C10 -61° | 0.36 |
| 5 | H18-O1-C2-C3 53°; O1-C2-C3-C4 52°; O1-C2-C9-C10 171° | 2.86 |

## O[C@@H](c1ccncc1)c1cnc2ccccc2n1

| conformer | shape | relative energy (kJ/mol) |
| --- | --- | --- |
| 1 | H19-O1-C2-C3 -124°; O1-C2-C3-C4 -140°; O1-C2-C9-C10 179°; hydrogen bond O1-H···N18 1.95 Å | 0.00 |
| 2 | H19-O1-C2-C3 -129°; O1-C2-C3-C4 43°; O1-C2-C9-C10 -176°; hydrogen bond O1-H···N18 1.95 Å | 0.13 |
| 3 | H19-O1-C2-C3 176°; O1-C2-C3-C4 -172°; O1-C2-C9-C10 -51° | 7.88 |

## O[C@@H](c1ccncn1)c1ccc[nH]1

| conformer | shape | relative energy (kJ/mol) |
| --- | --- | --- |
| 1 | H14-O1-C2-C3 23°; O1-C2-C3-C4 161°; O1-C2-C9-C10 148°; hydrogen bond O1-H···N8 1.99 Å | 0.00 |
| 2 | H14-O1-C2-C3 25°; O1-C2-C3-C4 158°; O1-C2-C9-C10 145°; hydrogen bond O1-H···N8 2.01 Å | 0.08 |
| 3 | H14-O1-C2-C3 -28°; O1-C2-C3-C4 -157°; O1-C2-C9-C10 -154°; hydrogen bond O1-H···N8 2.06 Å | 3.35 |

## O[C@@H](c1ccncn1)c1ocnc1C(F)F

| conformer | shape | relative energy (kJ/mol) |
| --- | --- | --- |
| 1 | H17-O1-C2-C3 -9°; O1-C2-C3-C4 -173°; O1-C2-C9-O10 -55°; N12-C13-C14-F15 -97°; hydrogen bond O1-H···N8 1.98 Å | 0.00 |
| 2 | H17-O1-C2-C3 -5°; O1-C2-C3-C4 -177°; O1-C2-C9-O10 -52°; N12-C13-C14-F15 -88°; hydrogen bond O1-H···N8 1.97 Å | 0.06 |
| 3 | H17-O1-C2-C3 -13°; O1-C2-C3-C4 -174°; O1-C2-C9-O10 147°; N12-C13-C14-F15 140°; hydrogen bond O1-H···N8 1.99 Å | 9.30 |

## O[C@@H](c1ccnnc1)[C@@H]1CCCCCN1

| conformer | shape | relative energy (kJ/mol) |
| --- | --- | --- |
| 1 | H16-O1-C2-C3 -160°; O1-C2-C3-C4 37°; O1-C2-C9-C10 170°; hydrogen bond O1-H···N15 2.02 Å | 0.00 |
| 2 | H16-O1-C2-C3 -159°; O1-C2-C3-C4 -136°; O1-C2-C9-C10 170°; hydrogen bond O1-H···N15 2.03 Å | 2.04 |
| 3 | H16-O1-C2-C3 -89°; O1-C2-C3-C4 12°; O1-C2-C9-C10 72°; hydrogen bond O1-H···N15 2.09 Å | 6.21 |
| 4 | H16-O1-C2-C3 66°; O1-C2-C3-C4 26°; O1-C2-C9-C10 -62° | 13.29 |